## Bond dissociation enthalpies (calculated, isolated molecules, 298.15 K, ±0.02 eV)

### COP(C)(=O)OCSC

bond,radicals formed,bond dissociation enthalpy (eV)
C-O,[CH3] + CSCOP(C)([O])=O,3.934
O-P,C[O] + CSCO[P](C)=O,4.798
C-P,CO[P](=O)OCSC + [CH3],4.093
O-P,CO[P](C)=O + CSC[O],4.717
C-O,COP(C)([O])=O + [CH2]SC,3.681
C-S,[CH2]OP(C)(=O)OC + C[S],3.174
C-S,COP(C)(=O)OC[S] + [CH3],3.227
C-H,[CH2]OP(C)(=O)OCSC + [H],4.329
C-H,[CH2]P(=O)(OC)OCSC + [H],4.500
C-H,COP(C)(=O)O[CH]SC + [H],4.122
C-H,[CH2]SCOP(C)(=O)OC + [H],4.087

### C#CCCP(C)(C)=O

bond,radicals formed,bond dissociation enthalpy (eV)
C-C,[C]#C + [CH2]CP(C)(C)=O,5.367
C-C,C#C[CH2] + [CH2]P(C)(C)=O,3.393
C-P,C#CC[CH2] + C[P](C)=O,3.699
C-P,C#CCC[P](C)=O + [CH3],3.750
C-H,[C]#CCCP(C)(C)=O + [H],5.778
C-H,C#C[CH]CP(C)(C)=O + [H],3.786
C-H,C#CC[CH]P(C)(C)=O + [H],4.311
C-H,C#CCCP([CH2])(C)=O + [H],4.463